Computed positions (Å) and forces (kcal/mol/Å, ±0.2), distorted molecules. Atoms in the order of the SMILES, hydrogens last

## COC(=O)[C@](O)(C#N)Cc1ccc(C#N)cc1

Energy above the relaxed shape: 3.6 kcal/mol

atom x y z Fx Fy Fz
C1 -1.988 2.324 1.174 -0.1 -0.4 -1.0
O2 -0.665 1.801 1.401 0.3 -0.1 0.1
C3 -0.629 0.529 1.756 -1.9 -0.4 0.0
O4 -1.583 -0.191 1.904 1.3 0.8 -0.2
C5 0.802 0.017 1.964 0.2 -0.6 0.3
O6 0.747 -1.346 2.267 0.5 0.7 0.0
C7 1.406 0.768 3.089 -0.2 -0.3 -0.2
N8 1.893 1.363 3.952 0.1 0.1 0.1
C9 1.657 0.240 0.700 0.3 0.3 -0.2
C10 0.995 -0.314 -0.530 0.1 0.2 0.5
C11 0.996 -1.687 -0.785 -0.2 2.4 0.1
C12 0.351 -2.197 -1.901 -0.3 84.7 15.1
C13 -0.303 -1.332 -2.780 0.3 1.6 0.9
C14 -0.973 -1.856 -3.936 0.2 0.1 0.4
N15 -1.516 -2.276 -4.868 -0.2 -0.2 -0.4
C16 -0.305 0.042 -2.541 0.0 0.4 -0.3
C17 0.343 0.541 -1.419 -0.2 -0.6 -0.2
H18 -2.573 2.254 2.085 -0.2 0.0 0.4
H19 -2.472 1.760 0.381 0.2 0.3 0.5
H20 -1.841 3.357 0.885 0.0 0.0 0.2
H21 -0.188 -1.558 2.395 -0.4 -0.1 0.0
H22 2.610 -0.253 0.888 0.1 -0.2 0.1
H23 1.842 1.307 0.589 -0.2 -0.1 -0.1
H24 1.499 -2.353 -0.101 0.0 -0.3 0.0
H25 0.352 -3.174 -2.084 0.2 -88.4 -16.2
H26 -0.803 0.706 -3.232 0.0 0.1 0.1
H27 0.347 1.607 -1.234 0.0 0.0 0.0

## NC(=O)[C@H](O)C(=O)CC(F)(F)F

Energy above the relaxed shape: 31.4 kcal/mol

atom x y z Fx Fy Fz
N1 0.388 2.661 -0.736 -182.5 211.9 9.0
C2 -0.109 1.790 0.026 11.8 -102.5 41.9
O3 -1.121 1.756 0.702 -5.2 16.2 -3.9
C4 0.851 0.591 -0.025 -1.3 -24.5 10.0
O5 2.004 0.869 -0.765 1.4 -4.0 1.3
C6 0.134 -0.614 -0.628 3.9 2.4 2.9
O7 0.559 -1.078 -1.661 -0.6 -1.0 -2.1
C8 -1.064 -1.196 0.081 -0.8 -0.2 0.0
C9 -0.655 -2.223 1.109 -0.1 1.2 -0.2
F10 0.027 -3.232 0.563 0.3 -0.3 0.1
F11 0.121 -1.691 2.064 -0.3 -0.5 -0.2
F12 -1.730 -2.739 1.708 0.1 -0.1 0.2
H13 -0.268 3.670 -0.711 57.1 -87.9 -4.6
H14 1.168 2.792 -1.193 115.2 -8.4 -55.3
H15 1.099 0.358 1.013 1.0 -1.3 0.4
H16 2.008 0.228 -1.492 -0.1 -0.6 0.5
H17 -1.691 -1.698 -0.651 0.0 0.0 0.1
H18 -1.615 -0.409 0.594 0.2 -0.3 0.0

## O=C(CF)NCCl

Energy above the relaxed shape: 1.6 kcal/mol

atom x y z Fx Fy Fz
O1 1.287 1.119 0.416 8.3 21.6 -2.2
C2 0.681 0.095 0.260 -27.5 -12.9 -5.2
C3 1.200 -1.155 0.882 9.1 -30.1 -8.6
F4 0.378 -2.265 0.630 3.2 10.5 3.9
N5 -0.490 -0.047 -0.447 17.4 8.2 7.1
C6 -1.175 1.100 -0.941 10.2 -17.2 -11.4
Cl7 -2.350 1.733 0.194 -14.8 6.4 11.0
H8 1.311 -1.035 1.947 -3.6 2.4 6.9
H9 2.179 -1.392 0.460 -2.5 3.5 0.5
H10 -0.954 -0.935 -0.392 -2.0 -1.3 -0.3
H11 -0.464 1.879 -1.126 8.8 6.8 -0.5
H12 -1.672 0.834 -1.862 -6.7 2.0 -1.1